Calculated tautomeric equilibria (isolated molecules, 298.15 K, from a machine-learned potential, ±0.02 eV)

{"tautomer_a": "CC(O)=CC(O)=CC(O)C(F)(F)F", "tautomer_b": "CC(=O)CC(=O)CC(O)C(F)(F)F", "delta_h_a_to_b_ev": -0.530, "delta_g_a_to_b_ev": -0.579, "b_at_equilibrium": ">99"}
{"tautomer_a": "CC(O)=CC(=O)CC(O)C(F)(F)F", "tautomer_b": "CC(=O)CC(=O)CC(O)C(F)(F)F", "delta_h_a_to_b_ev": 0.136, "delta_g_a_to_b_ev": 0.103, "b_at_equilibrium": 2}
{"tautomer_a": "CC(=O)CC(O)=CC(O)C(F)(F)F", "tautomer_b": "CC(=O)CC(=O)CC(O)C(F)(F)F", "delta_h_a_to_b_ev": -0.387, "delta_g_a_to_b_ev": -0.419, "b_at_equilibrium": ">99"}
{"tautomer_a": "C=C(O)CC(O)=CC(O)C(F)(F)F", "tautomer_b": "CC(=O)CC(=O)CC(O)C(F)(F)F", "delta_h_a_to_b_ev": -0.877, "delta_g_a_to_b_ev": -0.926, "b_at_equilibrium": ">99"}